Deprotonation enthalpies, computed (isolated molecules, 298.15 K, from a machine-learned potential, ±0.5 kcal/mol):

CC(C)(C)c1c[nH]c(C2CC2)n1:

| ion formed | atom | deprotonation enthalpy (kcal/mol) |
| --- | --- | --- |
| CC(C)(C)c1c[n-]c(C2CC2)n1 | N | 348.2 |

CC(C)(C)c1c[nH]c(C=O)n1:

| ion formed | atom | deprotonation enthalpy (kcal/mol) |
| --- | --- | --- |
| CC(C)(C)c1c[n-]c(C=O)n1 | N | 338.6 |

CC(C)(C)c1c[nH]c(CN)n1:

| ion formed | atom | deprotonation enthalpy (kcal/mol) |
| --- | --- | --- |
| CC(C)(C)c1c[n-]c(CN)n1 | N | 347.2 |
| CC(C)(C)c1c[nH]c(C[NH-])n1 | N | 380.5 |

CC(C)(C)c1c[nH]c(Cc2ccccc2)n1:

| ion formed | atom | deprotonation enthalpy (kcal/mol) |
| --- | --- | --- |
| CC(C)(C)c1c[n-]c(Cc2ccccc2)n1 | N | 346.2 |